Calculated geometry and vibrations (gas phase, Å, at the energy minimum):

CC(=O)N/C(C[SiH3])=N/O, C4H10N2O2Si

19
CC(=O)N/C(C[SiH3])=N/O
N -0.55 -0.16 1.00
H -1.05 0.66 -1.48
H -0.74 -3.80 -0.86
C -0.14 1.13 1.15
H -0.50 2.66 2.57
H 2.21 0.10 -0.77
O -0.65 -2.90 -1.17
C -0.54 -0.92 -0.18
H 1.81 -0.66 -2.99
H -0.84 -0.93 -2.26
H 1.36 1.62 -2.45
N -0.63 -2.18 0.04
Si 1.32 0.25 -1.93
H -0.74 -0.70 1.83
O 0.25 1.83 0.24
H -0.81 1.03 3.22
C -0.17 1.63 2.58
H 0.85 1.61 2.97
C -0.45 -0.25 -1.50

Frequencies (harmonic, cm-1): 35, 38, 73, 100, 143, 202, 213, 298, 340, 364, 373, 389, 555, 568, 594, 597, 614, 636, 695, 776, 859, 891, 941, 944, 964, 987, 1019, 1054, 1059, 1153, 1200, 1259, 1343, 1402, 1409, 1458, 1478, 1496, 1534, 1713, 1755, 2238, 2265, 2282, 3058, 3088, 3137, 3154, 3163, 3621, 3851
Zero-point energy: 379 kJ/mol
Entropy at 298.15 K (vibrations below 60 cm^-1 counted as 60): 436.9 J/(mol K)
Rotational constants (GHz): 1.773, 1.049, 0.706

CC(=O)N/C(C[SiH3])=N\O, C4H10N2O2Si

19
CC(=O)N/C(C[SiH3])=N\O
C -1.25 -1.29 0.23
H 0.10 3.56 -0.19
O 2.02 -1.21 1.80
C 0.08 -0.89 0.77
N 0.78 -1.77 1.39
Si -1.30 -1.35 -1.66
H 1.46 0.57 1.03
O -1.08 1.34 -0.67
H -0.09 -0.73 -2.23
H 1.37 2.83 0.83
H -1.30 -2.78 -2.07
H -1.46 -2.28 0.64
H -2.52 -0.72 -2.18
H 1.46 2.70 -0.93
N 0.56 0.41 0.60
C 0.78 2.72 -0.08
C -0.03 1.44 -0.08
H 2.43 -1.96 2.24
H -2.01 -0.60 0.57

Frequencies (harmonic, cm-1): 41, 59, 81, 108, 149, 202, 208, 293, 304, 336, 362, 438, 540, 574, 590, 634, 651, 670, 688, 770, 838, 883, 942, 951, 968, 988, 1006, 1038, 1060, 1163, 1212, 1267, 1326, 1389, 1407, 1455, 1477, 1496, 1536, 1706, 1766, 2234, 2260, 2282, 3056, 3073, 3132, 3136, 3171, 3618, 3866
Zero-point energy: 379 kJ/mol
Entropy at 298.15 K (vibrations below 60 cm^-1 counted as 60): 435.9 J/(mol K)
Rotational constants (GHz): 1.365, 1.299, 0.727

CC(=O)N/C(Cc1ccc(C(F)(F)F)cc1)=N/O, C11H11F3N2O2

29
CC(=O)N/C(Cc1ccc(C(F)(F)F)cc1)=N/O
H -0.13 2.18 -0.60
H -1.72 0.66 2.18
C -0.02 0.63 0.87
H 2.32 2.24 -0.98
H -2.23 -1.99 -0.94
C -1.51 0.58 1.12
C -2.13 -0.81 -3.14
F 4.53 -0.25 -0.76
C 2.19 -0.21 1.36
C 1.90 1.55 -0.27
C -2.15 -0.14 -1.79
C 2.73 0.68 0.43
H -2.63 -0.17 -3.85
O -2.17 1.07 -1.66
C 0.52 1.52 -0.05
H -2.67 -2.21 3.14
H 2.84 -0.87 1.90
F 4.91 0.38 1.26
O -2.30 -1.43 2.74
N -2.10 -1.02 -0.73
F 4.64 1.85 -0.30
H -2.00 1.40 0.59
C 0.82 -0.23 1.57
C 4.20 0.67 0.16
H -2.60 -1.79 -3.13
N -2.46 -1.70 1.37
C -2.07 -0.72 0.64
H -1.09 -0.93 -3.44
H 0.40 -0.92 2.29

Frequencies (harmonic, cm-1): 9, 21, 32, 50, 56, 72, 85, 128, 153, 185, 234, 248, 291, 329, 359, 372, 381, 389, 411, 424, 426, 506, 540, 567, 584, 588, 604, 622, 645, 684, 690, 747, 778, 830, 856, 861, 886, 940, 952, 983, 997, 1020, 1040, 1052, 1062, 1090, 1127, 1173, 1193, 1207, 1208, 1227, 1256, 1323, 1334, 1348, 1358, 1367, 1404, 1412, 1452, 1476, 1478, 1497, 1532, 1559, 1630, 1667, 1711, 1767, 3056, 3105, 3131, 3164, 3170, 3181, 3199, 3207, 3214, 3623, 3849
Zero-point energy: 565 kJ/mol
Entropy at 298.15 K (vibrations below 60 cm^-1 counted as 60): 563.3 J/(mol K)
Rotational constants (GHz): 0.683, 0.214, 0.184

CC(=O)NC/C(=N\O)C(C)C, C7H14N2O2

25
CC(=O)NC/C(=N\O)C(C)C
H 2.18 -0.22 -0.77
C 0.84 -2.18 1.76
H -0.88 4.25 -0.59
C -0.48 2.23 -0.08
N -0.74 -1.78 -1.28
H 0.11 -2.99 1.81
H 0.53 -1.39 2.44
O -1.98 -1.23 -1.72
H 1.80 -2.56 2.11
H -2.11 -0.44 0.66
H 1.32 -2.49 -0.31
N -1.16 1.09 -0.39
C 0.99 -1.66 0.33
C -0.57 3.34 -1.10
O 0.17 2.35 0.95
H 2.97 -0.87 0.66
H -0.62 0.21 1.37
H -1.27 3.11 -1.91
H 0.42 3.51 -1.51
C 2.02 -0.53 0.26
C -1.10 -0.09 0.44
H -1.62 1.01 -1.28
H -2.18 -1.78 -2.47
C -0.33 -1.20 -0.22
H 1.70 0.33 0.83

Frequencies (harmonic, cm-1): 46, 47, 64, 79, 99, 163, 214, 226, 232, 262, 306, 320, 356, 370, 433, 446, 491, 514, 583, 618, 650, 672, 838, 882, 896, 939, 952, 980, 996, 1029, 1060, 1081, 1134, 1138, 1197, 1248, 1291, 1304, 1331, 1351, 1383, 1405, 1407, 1420, 1428, 1480, 1484, 1495, 1497, 1504, 1514, 1523, 1556, 1701, 1740, 3033, 3037, 3058, 3063, 3069, 3112, 3115, 3117, 3120, 3141, 3150, 3152, 3658, 3848
Zero-point energy: 563 kJ/mol
Entropy at 298.15 K (vibrations below 60 cm^-1 counted as 60): 474.4 J/(mol K)
Rotational constants (GHz): 1.367, 0.799, 0.589